Calculated enthalpies of isomers (gas phase, 298.15 K, ±0.9 kJ/mol)

C8H10F2O3:

isomer	ΔH relative to the lowest isomer listed (kJ/mol)
C=C[C@H](O/C=C/C(F)F)OC(C)=O	0.0
C=C[C@H](O/C=C\C(F)F)OC(C)=O	2.7

C6H13ClO2:

isomer	ΔH relative to the lowest isomer listed (kJ/mol)
CC(C)[C@H](O)[C@H](O)CCl	0.0
CC(C)[C@H](O)[C@@H](O)CCl	1.0